**Computed conformers (isolated molecules, atoms numbered as in the SMILES, hydrogens last, from a machine-learned potential, ±0.4 kJ/mol)**

CCN(C=O)CC(C)(C)C

conformer  shape                                                                       relative energy (kJ/mol)
1          C1-C2-N3-C4 -82°; C2-N3-C4-O5 -7°; C2-N3-C6-C7 96°; N3-C6-C7-C8 -178°       0.0
2          C1-C2-N3-C4 89°; C2-N3-C4-O5 -170°; C2-N3-C6-C7 -99°; N3-C6-C7-C8 59°       0.4
3          C1-C2-N3-C4 -73°; C2-N3-C4-O5 5°; C2-N3-C6-C7 -84°; N3-C6-C7-C8 -172°       4.3
4          C1-C2-N3-C4 -131°; C2-N3-C4-O5 -162°; C2-N3-C6-C7 -116°; N3-C6-C7-C8 -178°  9.8

CCN(C=O)CC1CC1

conformer  shape                                                                    relative energy (kJ/mol)
1          C1-C2-N3-C4 81°; C2-N3-C4-O5 -1°; C2-N3-C6-C7 68°; N3-C6-C7-C8 -159°     0.0
2          C1-C2-N3-C4 -105°; C2-N3-C4-O5 -180°; C2-N3-C6-C7 82°; N3-C6-C7-C8 150°  0.5
3          C1-C2-N3-C4 91°; C2-N3-C4-O5 2°; C2-N3-C6-C7 -66°; N3-C6-C7-C8 93°       0.6
4          C1-C2-N3-C4 -88°; C2-N3-C4-O5 175°; C2-N3-C6-C7 -81°; N3-C6-C7-C8 93°    4.3

CCN(C=O)CC1CCC1

conformer  shape                                                                  relative energy (kJ/mol)
1          C1-C2-N3-C4 -79°; C2-N3-C4-O5 1°; C2-N3-C6-C7 -69°; N3-C6-C7-C8 -65°   0.0
2          C1-C2-N3-C4 87°; C2-N3-C4-O5 1°; C2-N3-C6-C7 -79°; N3-C6-C7-C8 -70°    0.8
3          C1-C2-N3-C4 108°; C2-N3-C4-O5 178°; C2-N3-C6-C7 -92°; N3-C6-C7-C8 72°  1.9
4          C1-C2-N3-C4 -120°; C2-N3-C4-O5 1°; C2-N3-C6-C7 61°; N3-C6-C7-C8 167°   2.3
5          C1-C2-N3-C4 -84°; C2-N3-C4-O5 -5°; C2-N3-C6-C7 92°; N3-C6-C7-C8 -48°   3.4

CCN(C=O)CCC(C)=O

conformer  shape                                                                                        relative energy (kJ/mol)
1          C1-C2-N3-C4 -116°; C2-N3-C4-O5 -180°; C2-N3-C6-C7 -108°; N3-C6-C7-C8 177°; C6-C7-C8-C9 171°  0.0
2          C1-C2-N3-C4 117°; C2-N3-C4-O5 169°; C2-N3-C6-C7 128°; N3-C6-C7-C8 -77°; C6-C7-C8-C9 156°     0.4
3          C1-C2-N3-C4 74°; C2-N3-C4-O5 178°; C2-N3-C6-C7 109°; N3-C6-C7-C8 -73°; C6-C7-C8-C9 168°      0.6
4          C1-C2-N3-C4 -83°; C2-N3-C4-O5 -3°; C2-N3-C6-C7 79°; N3-C6-C7-C8 71°; C6-C7-C8-C9 -158°       0.9
5          C1-C2-N3-C4 -77°; C2-N3-C4-O5 1°; C2-N3-C6-C7 -69°; N3-C6-C7-C8 -68°; C6-C7-C8-C9 158°       1.1